Computed geometry and vibrations (gas phase, Å, at the energy minimum)

O=C(N[C@@]12CCSCN[C@@H]1CCSC2)c1cc[nH]c1, C13H19N3OS2:

38
O=C(N[C@@]12CCSCN[C@@H]1CCSC2)c1cc[nH]c1
H -1.491 -2.558 -1.479
C -0.126 4.088 0.520
N 0.095 0.425 0.756
H 0.702 -2.998 -1.655
C 0.672 -0.825 0.252
C 0.517 1.675 0.395
H -2.648 -1.432 -2.169
C -0.049 -2.011 0.930
N -1.144 4.833 1.028
H -1.562 -1.161 2.224
C -0.385 2.767 0.809
S 2.983 -2.393 0.164
C 2.694 -2.212 -1.608
H 0.022 -2.876 0.276
H 0.513 -2.285 1.826
H 2.681 -0.018 0.220
H 3.245 -1.339 -1.964
H -2.135 1.862 1.907
C -2.062 4.018 1.642
H -2.943 4.421 2.106
C 2.158 -0.865 0.655
H -1.213 5.830 0.963
H 1.148 0.017 -1.632
H -0.889 0.378 0.967
H 0.706 4.523 -0.004
H -1.860 -2.809 1.717
H -1.048 0.318 -1.753
S -2.668 -1.196 0.139
H 1.097 -1.970 -3.022
C -1.620 2.727 1.524
H 3.121 -3.096 -2.079
C 0.572 -0.849 -1.302
H 2.234 -0.799 1.740
O 1.557 1.899 -0.212
N -0.763 -0.646 -1.852
C 1.216 -2.079 -1.943
C -1.498 -1.842 1.374
C -1.827 -1.524 -1.460

Frequencies (harmonic, cm-1): 22, 36, 64, 86, 113, 128, 137, 171, 187, 204, 228, 252, 270, 294, 311, 333, 360, 372, 395, 432, 478, 489, 518, 525, 547, 587, 601, 621, 644, 650, 689, 696, 709, 716, 737, 764, 792, 819, 835, 842, 856, 866, 882, 904, 932, 948, 966, 986, 1011, 1030, 1066, 1071, 1085, 1098, 1104, 1124, 1136, 1153, 1169, 1190, 1208, 1227, 1232, 1247, 1270, 1274, 1281, 1302, 1316, 1325, 1337, 1353, 1361, 1377, 1395, 1425, 1427, 1464, 1471, 1473, 1482, 1485, 1500, 1507, 1517, 1529, 1547, 1606, 1719, 3039, 3041, 3042, 3052, 3062, 3066, 3068, 3086, 3094, 3110, 3123, 3130, 3138, 3242, 3276, 3283, 3548, 3581, 3689
Zero-point energy: 199.5 kcal/mol
Entropy at 298.15 K (vibrations below 60 cm^-1 counted as 60): 557.3 J/(mol K)
Rotational constants (GHz): 0.487, 0.232, 0.188

O=C(N[C@@]12CCSCN[C@H]1CCSC2)c1cc[nH]c1, C13H19N3OS2:

38
O=C(N[C@@]12CCSCN[C@H]1CCSC2)c1cc[nH]c1
H 0.745 -1.255 -4.055
H 1.770 2.457 0.318
H -2.169 -0.864 -1.633
C -0.396 -0.135 -2.609
C -2.370 -0.194 1.522
C -0.040 -2.371 -0.680
H 0.449 0.514 -2.367
H 0.424 -2.890 0.154
H -2.794 -0.486 2.482
H -0.921 -1.755 1.761
H -3.183 2.353 -0.394
C -3.079 1.321 -0.725
H -1.774 0.703 1.686
C 3.346 2.649 1.804
H 3.513 -0.310 3.160
C 2.360 2.010 1.100
S -3.811 0.209 0.503
S 1.196 -2.281 -1.979
C -1.281 -0.279 -1.368
H -1.336 1.747 -1.623
C 2.297 0.668 1.582
N -1.666 1.072 -0.945
H -0.884 -2.963 -1.041
O 1.567 -1.578 1.643
N 0.469 -0.131 0.268
C 0.139 -1.441 -3.170
H -0.994 0.367 -3.376
H -3.694 1.180 -1.621
C 3.253 0.545 2.564
H -2.230 -2.135 0.645
N 3.879 1.747 2.690
H 3.714 3.657 1.746
H 0.268 0.847 0.133
C 1.422 -0.452 1.181
H 4.623 1.942 3.332
C -1.546 -1.346 0.963
H -0.681 -2.105 -3.456
C -0.585 -1.018 -0.194

Frequencies (harmonic, cm-1): 27, 31, 68, 72, 76, 109, 130, 157, 197, 236, 240, 257, 264, 284, 316, 330, 339, 353, 440, 448, 470, 487, 500, 520, 551, 570, 598, 630, 644, 670, 700, 703, 709, 760, 763, 792, 794, 830, 842, 848, 855, 872, 904, 907, 937, 954, 976, 985, 999, 1032, 1070, 1077, 1091, 1099, 1101, 1128, 1141, 1154, 1158, 1190, 1204, 1221, 1240, 1253, 1259, 1273, 1284, 1310, 1314, 1326, 1341, 1345, 1372, 1379, 1389, 1399, 1424, 1449, 1456, 1472, 1474, 1479, 1482, 1493, 1511, 1525, 1536, 1609, 1714, 2981, 3009, 3012, 3030, 3032, 3038, 3064, 3066, 3080, 3085, 3106, 3119, 3144, 3240, 3275, 3284, 3514, 3594, 3689
Zero-point energy: 199.1 kcal/mol
Entropy at 298.15 K (vibrations below 60 cm^-1 counted as 60): 562.3 J/(mol K)
Rotational constants (GHz): 0.409, 0.238, 0.191

N#CCc1c[nH]c(=O)nc1N, C6H6N4O:

17
N#CCc1c[nH]c(=O)nc1N
H 2.348 -0.155 -0.638
C 1.417 -0.110 -1.208
N 0.801 1.617 1.063
H 0.482 2.237 1.789
N -1.004 0.377 1.683
H -2.293 -2.268 0.304
C -1.858 -0.688 1.537
N -1.647 -1.504 0.408
C 0.230 -0.290 -0.304
H -0.552 -2.029 -1.275
C -0.635 -1.318 -0.465
O -2.767 -0.957 2.290
H 1.267 2.056 0.288
C 1.403 1.170 -1.925
N 1.393 2.209 -2.433
H 1.449 -0.914 -1.942
C -0.033 0.568 0.827

Frequencies (harmonic, cm-1): 56, 78, 125, 203, 263, 298, 358, 377, 408, 420, 447, 539, 579, 586, 612, 638, 738, 770, 788, 817, 912, 931, 949, 957, 1126, 1192, 1222, 1240, 1287, 1336, 1376, 1453, 1465, 1497, 1578, 1658, 1723, 1782, 2293, 3050, 3108, 3203, 3574, 3634, 3693
Zero-point energy: 79.1 kcal/mol
Entropy at 298.15 K (vibrations below 60 cm^-1 counted as 60): 403.4 J/(mol K)
Rotational constants (GHz): 2.608, 0.723, 0.611

N#CC[C@@H]1C[C@@H]2CCC[C@H]1C2, C10H15N:

26
N#CC[C@@H]1C[C@@H]2CCC[C@H]1C2
H 2.146 -0.101 -1.490
H 0.206 -1.247 -2.532
C 1.086 0.150 0.383
N 0.680 3.239 2.515
H 1.944 0.591 0.892
H -1.733 -0.649 0.699
C -0.926 -1.382 0.741
H -0.101 -2.839 -0.628
H -1.256 2.772 0.082
H -0.377 1.049 -2.374
C 0.227 1.240 -0.284
H 0.920 1.960 -0.724
H 0.040 -0.179 2.258
H -1.622 -2.136 -1.157
C 1.483 -0.677 -0.841
C -0.670 -1.906 -0.673
C 0.119 -0.893 -1.505
C -0.698 2.024 0.647
H -1.290 -2.187 1.381
C -0.516 0.512 -1.436
C 0.055 2.712 1.696
H 1.982 -1.612 -0.584
H -1.426 1.370 1.125
C 0.318 -0.742 1.364
H -1.591 0.457 -1.256
H 1.002 -1.526 1.698

Frequencies (harmonic, cm-1): 60, 103, 171, 235, 278, 338, 344, 372, 396, 412, 449, 518, 580, 698, 720, 786, 805, 839, 881, 888, 904, 914, 934, 976, 991, 1018, 1027, 1041, 1082, 1090, 1113, 1124, 1150, 1177, 1184, 1224, 1257, 1262, 1293, 1300, 1304, 1324, 1347, 1349, 1361, 1368, 1381, 1392, 1401, 1404, 1477, 1489, 1495, 1502, 1505, 1521, 2294, 3025, 3029, 3037, 3038, 3040, 3044, 3063, 3068, 3069, 3074, 3076, 3085, 3092, 3098, 3111
Zero-point energy: 147.0 kcal/mol
Entropy at 298.15 K (vibrations below 60 cm^-1 counted as 60): 397.2 J/(mol K)
Rotational constants (GHz): 2.128, 0.808, 0.759

C#Cc1cccc(NCC(C)C)c1, C12H15N:

28
C#Cc1cccc(NCC(C)C)c1
C -1.047 -1.634 -0.580
C 0.474 -1.647 -0.743
C 1.037 3.157 0.981
C 0.819 0.743 0.899
H -1.309 -0.815 0.096
C -1.739 -1.395 -1.915
C 1.224 3.165 -0.396
H 0.947 -1.909 0.205
H 0.747 -2.435 -1.449
H 0.325 1.833 5.291
H 1.380 4.103 -0.911
H -2.581 -2.968 0.171
H 1.044 4.073 1.552
H 0.951 -0.263 -2.217
C -1.499 -2.947 0.044
N 1.064 -0.416 -1.230
C 1.212 1.986 -1.122
H 0.656 -0.183 1.430
H -1.504 -2.199 -2.616
C 0.636 1.897 3.044
H -1.221 -3.789 -0.592
C 0.469 1.861 4.240
H 1.365 2.007 -2.194
C 0.835 1.937 1.627
C 1.012 0.753 -0.484
H -1.432 -0.450 -2.363
H -1.042 -3.100 1.022
H -2.821 -1.365 -1.792

Frequencies (harmonic, cm-1): 38, 47, 57, 125, 143, 191, 220, 227, 262, 299, 326, 365, 384, 422, 460, 467, 492, 526, 544, 607, 618, 637, 655, 700, 724, 794, 832, 875, 887, 890, 932, 957, 968, 982, 983, 1011, 1098, 1115, 1161, 1176, 1186, 1196, 1205, 1274, 1304, 1322, 1336, 1355, 1381, 1398, 1409, 1424, 1462, 1492, 1498, 1505, 1506, 1512, 1519, 1549, 1631, 1651, 2163, 3023, 3026, 3032, 3042, 3080, 3095, 3101, 3111, 3114, 3167, 3194, 3211, 3216, 3463, 3615
Zero-point energy: 150.1 kcal/mol
Entropy at 298.15 K (vibrations below 60 cm^-1 counted as 60): 474.1 J/(mol K)
Rotational constants (GHz): 1.167, 0.488, 0.380

CSC(=O)CC(=O)C(F)(F)F, C5H5F3O2S:

16
CSC(=O)CC(=O)C(F)(F)F
H -1.525 0.540 -0.901
S -0.688 -2.033 -0.363
H 1.412 -3.178 -0.215
C -0.476 2.385 0.804
F 0.245 3.343 1.345
F -1.720 2.844 0.607
O 1.382 -0.465 0.048
C 0.525 -3.114 0.406
O 0.896 2.599 -1.129
H 0.056 -4.090 0.497
C 0.096 1.918 -0.552
C -0.450 0.611 -1.067
F -0.558 1.366 1.663
C 0.264 -0.555 -0.394
H -0.248 0.559 -2.136
H 0.788 -2.729 1.386

Frequencies (harmonic, cm-1): 19, 29, 54, 102, 108, 129, 206, 222, 236, 289, 357, 438, 490, 511, 524, 572, 639, 658, 742, 780, 854, 932, 984, 992, 1046, 1086, 1184, 1194, 1267, 1314, 1358, 1378, 1456, 1468, 1478, 1741, 1823, 3068, 3069, 3132, 3170, 3171
Zero-point energy: 63.3 kcal/mol
Entropy at 298.15 K (vibrations below 60 cm^-1 counted as 60): 457.4 J/(mol K)
Rotational constants (GHz): 1.907, 0.521, 0.498